**Computed proton affinities of C=CC(OC=CCC(=O)O)c1cccs1 (isolated molecules, 298.15 K, machine-learned potential, ±3 kJ/mol)**

| ion formed | atom | proton affinity (kJ/mol) |
| --- | --- | --- |
| C=CC([OH+]C=CCC(=O)O)c1cccs1 | O | 889.2 |
| C=CC(OC=CCC(O)=[OH+])c1cccs1 | O | 889.0 |